# Reaction thermochemistry, computed (gas phase, 298.15 K, ±1.7 to 4 kJ/mol)

reaction: type, ΔH (kJ/mol), ΔG (kJ/mol)
CCC1CC(C)CCC1=O + C#N ⇌ CCC1CC(C)CCC1(O)C#N: addition of hydrogen cyanide to the carbonyl group, -44.1, 4.0
CCC1CC(C)CCC1=O + CO ⇌ CCC1CC(C)CCC1(O)OC: addition of methanol to the carbonyl group, -38.0, 17.3
CCC1CC(C)CCC1=O + [H][H] ⇌ CCC1CC(C)CCC1O: hydrogenation of the C=O bond, -58.4, -21.2
CCC1CC(C)CCC1=O + ClCl ⇌ CC1CCC(=O)C(C(C)Cl)C1 + Cl: chlorination of a saturated carbon, -130.1, -126.7
COc1ccc(C(=C=O)CN)cc1 + ClCl ⇌ COc1ccc(C(=C=O)CN)cc1Cl + Cl: chlorination of the aromatic ring, -115.2, -112.5
COc1ccc(C(=C=O)CN)cc1 + ClCl ⇌ COc1ccc(C(=C=O)C(N)Cl)cc1 + Cl: chlorination of a saturated carbon, -136.8, -134.0
COc1ccc(C(=C=O)CN)cc1 + C ⇌ COc1ccc(C)cc1 + NCC=C=O: exchange of groups with methane, 24.6, 11.2
COc1ccc(C(=C=O)CN)cc1 + ClCl ⇌ NCC(=C=O)c1ccc(OCCl)cc1 + Cl: chlorination of a saturated carbon, -126.3, -122.5
CC(=O)NCc1ccncc1 + ClCl ⇌ O=C(CCl)NCc1ccncc1 + Cl: chlorination of a saturated carbon, -112.3, -106.8
CC(=O)NCc1ccncc1 + ClCl ⇌ CC(=O)NCc1ccncc1Cl + Cl: chlorination of the aromatic ring, -125.1, -121.8
CC(=O)NCc1ccncc1 + ClCl ⇌ CC(=O)NCc1ccnc(Cl)c1 + Cl: chlorination of the aromatic ring, -129.9, -126.9
CC(=O)NCc1ccncc1 + O ⇌ CC(=O)O + NCc1ccncc1: hydrolysis of the C(=O)-N bond, 22.8, 16.8
CCC(O)C(=O)OCC(=O)O ⇌ CC=CC(=O)OCC(=O)O + O: loss of water, 35.0, -12.8
CCC(O)C(=O)OCC(=O)O ⇌ CCC(=O)C(=O)OCC(=O)O + [H][H]: loss of hydrogen from the alcohol, 90.3, 52.6
CCC(O)C(=O)OCC(=O)O ⇌ CCC(O)C(=O)OC + O=C=O: loss of carbon dioxide, -33.8, -79.7
CCC(O)C(=O)OCC(=O)O + C ⇌ CC + CC(O)C(=O)OCC(=O)O: exchange of groups with methane, 12.0, 7.7
Oc1cccc(S)c1 + ClCl ⇌ Oc1cc(S)ccc1Cl + Cl: chlorination of the aromatic ring, -126.8, -124.1
Oc1cccc(S)c1 + ClCl ⇌ Oc1ccc(Cl)c(S)c1 + Cl: chlorination of the aromatic ring, -120.5, -117.6
Oc1cccc(S)c1 + O[N+](=O)[O-] ⇌ O=[N+]([O-])c1cc(O)cc(S)c1 + O: nitration of the aromatic ring with nitric acid, -124.5, -118.2
Oc1cccc(S)c1 + O[N+](=O)[O-] ⇌ O=[N+]([O-])c1ccc(O)cc1S + O: nitration of the aromatic ring with nitric acid, -121.0, -111.3
CCC(C)Cl + ClCl ⇌ CCC(C)(Cl)Cl + Cl: chlorination of a saturated carbon, -120.2, -116.5
CCC(C)Cl ⇌ C=CCC + Cl: loss of hydrogen chloride, 76.5, 31.3
CCC(C)Cl + O ⇌ CCC(C)O + Cl: exchange of chlorine for hydroxyl, 24.3, 25.9
CCC(C)Cl + C ⇌ CCC + CCCl: exchange of groups with methane, 25.6, 18.2
CCOC(=O)C(O)OC + ClCl ⇌ COC(O)C(=O)OCCCl + Cl: chlorination of a saturated carbon, -111.2, -108.9
CCOC(=O)C(O)OC ⇌ CCOC(=O)C(=O)OC + [H][H]: loss of hydrogen from the alcohol, 37.4, 1.0
CCOC(=O)C(O)OC + C ⇌ CC + COC(=O)C(O)OC: exchange of groups with methane, 24.0, 20.1
CCOC(=O)C(O)OC + O ⇌ CCO + COC(O)C(=O)O: hydrolysis of the C(=O)-O bond, 23.2, 17.4
O=[N+]([O-])NC1CC(c2ccccc2)CO1 + ClCl ⇌ O=[N+]([O-])NC1OCC(c2ccccc2)C1Cl + Cl: chlorination of a saturated carbon, -119.1, -117.2
O=[N+]([O-])NC1CC(c2ccccc2)CO1 + ClCl ⇌ O=[N+]([O-])NC1CC(c2cccc(Cl)c2)CO1 + Cl: chlorination of the aromatic ring, -120.0, -119.3
O=[N+]([O-])NC1CC(c2ccccc2)CO1 + ClCl ⇌ O=[N+]([O-])NC1CC(c2ccccc2Cl)CO1 + Cl: chlorination of the aromatic ring, -118.9, -114.9
O=[N+]([O-])NC1CC(c2ccccc2)CO1 + ClCl ⇌ O=[N+]([O-])NC1CC(Cl)(c2ccccc2)CO1 + Cl: chlorination of a saturated carbon, -124.2, -122.6
CSCN=CCc1ccccc1 + ClCl ⇌ ClCSCN=CCc1ccccc1 + Cl: chlorination of a saturated carbon, -113.4, -111.0
CSCN=CCc1ccccc1 + [H][H] ⇌ CSCNCCc1ccccc1: hydrogenation of the C=N bond, -94.8, -57.2
CSCN=CCc1ccccc1 + O[N+](=O)[O-] ⇌ CSCN=CCc1ccc([N+](=O)[O-])cc1 + O: nitration of the aromatic ring with nitric acid, -125.8, -120.9
CSCN=CCc1ccccc1 + C ⇌ CC=NCSC + Cc1ccccc1: exchange of groups with methane, 13.2, -2.7
CC(=O)NCOC(=O)c1cccc(C(C)C)c1 + ClCl ⇌ CC(=O)NCOC(=O)c1cccc(C(C)C)c1Cl + Cl: chlorination of the aromatic ring, -88.6, -85.2
CC(=O)NCOC(=O)c1cccc(C(C)C)c1 + O ⇌ CC(=O)O + CC(C)c1cccc(C(=O)OCN)c1: hydrolysis of the C(=O)-N bond, 13.0, 6.1
CC(=O)NCOC(=O)c1cccc(C(C)C)c1 + O ⇌ CC(=O)NCO + CC(C)c1cccc(C(=O)O)c1: hydrolysis of the C(=O)-O bond, 12.4, 3.3
CC(=O)NCOC(=O)c1cccc(C(C)C)c1 + ClCl ⇌ CC(=O)NCOC(=O)c1cccc(C(C)CCl)c1 + Cl: chlorination of a saturated carbon, -118.7, -115.7
C#CCC=CCC(N)=O + Br ⇌ C#CCC(Br)CCC(N)=O: addition of hydrogen bromide to the C=C bond, -77.3, -30.1
C#CCC=CCC(N)=O + ClCl ⇌ C#CC(Cl)C=CCC(N)=O + Cl: chlorination of a saturated carbon, -109.0, -105.8
C#CCC=CCC(N)=O + [H][H] ⇌ C#CCCCCC(N)=O: hydrogenation of the C=C bond, -121.7, -84.4
C#CCC=CCC(N)=O + O ⇌ C#CCC=CCC(=O)O + N: hydrolysis of the C(=O)-N bond, 6.9, 8.0
NNc1cccc2ccccc12 + ClCl ⇌ NNc1cccc2c(Cl)cccc12 + Cl: chlorination of the aromatic ring, -121.8, -119.5
NNc1cccc2ccccc12 + O[N+](=O)[O-] ⇌ NNc1cccc2cc([N+](=O)[O-])ccc12 + O: nitration of the aromatic ring with nitric acid, -128.7, -123.2
NNc1cccc2ccccc12 + ClCl ⇌ NNc1cc(Cl)cc2ccccc12 + Cl: chlorination of the aromatic ring, -125.3, -123.5
NNc1cccc2ccccc12 + O[N+](=O)[O-] ⇌ NNc1ccc([N+](=O)[O-])c2ccccc12 + O: nitration of the aromatic ring with nitric acid, -117.7, -112.2